## Calculated acidities of CS(=O)(=O)c1ncc(C=O)cn1 (isolated molecules, 298.15 K, ±0.02 eV)

| ion formed | atom | deprotonation enthalpy (eV) |
| --- | --- | --- |
| [CH2-]S(=O)(=O)c1ncc(C=O)cn1 | C | 15.351 |